Bond strengths of CC(C)(C)c1nc2ccc(F)cc2[nH]1, computed (isolated molecules, 298.15 K, ±0.6 kcal/mol)

bond: radicals formed, bond dissociation enthalpy (kcal/mol)
C-C: [CH3] (methyl radical) + C[C](C)c1nc2ccc(F)cc2[nH]1, 75.2
C-C: C[C](C)C (tert-butyl radical) + Fc1ccc2n[c][nH]c2c1, 106.5
C-F: CC(C)(C)c1nc2cc[c]cc2[nH]1 + [F] (fluorine atom), 126.3
C-H: [CH2]C(C)(C)c1nc2ccc(F)cc2[nH]1 + [H] (hydrogen atom), 101.8
C-H: CC(C)(C)c1nc2[c]cc(F)cc2[nH]1 + [H] (hydrogen atom), 114.7
C-H: CC(C)(C)c1nc2c[c]c(F)cc2[nH]1 + [H] (hydrogen atom), 115.4
C-H: CC(C)(C)c1nc2ccc(F)[c]c2[nH]1 + [H] (hydrogen atom), 115.8
N-H: CC(C)(C)C1=Nc2ccc(F)cc2[N]1 + [H] (hydrogen atom), 98.8